# Bond lengths and angles (calculated, isolated molecules, atoms numbered as in the SMILES, hydrogens last)

## COCSSCCF

bond: length (Å)
C1-O2: 1.416
O2-C3: 1.394
C3-S4: 1.823
S4-S5: 2.037
S5-C6: 1.813
C6-C7: 1.508
C7-F8: 1.390
C1-H9: 1.085
C1-H10: 1.092
C1-H11: 1.093
C3-H12: 1.096
C3-H13: 1.086
C6-H14: 1.087
C6-H15: 1.090
C7-H16: 1.089
C7-H17: 1.089

angle: value (degrees)
C1-O2-C3: 113.1
O2-C3-S4: 114.8
C3-S4-S5: 101.3
S4-S5-C6: 102.9
S5-C6-C7: 111.2
C6-C7-F8: 109.1

## COCSSCCl

bond: length (Å)
C1-O2: 1.418
O2-C3: 1.395
C3-S4: 1.822
S4-S5: 2.031
S5-C6: 1.798
C6-Cl7: 1.779
C1-H8: 1.093
C1-H9: 1.085
C1-H10: 1.092
C3-H11: 1.096
C3-H12: 1.086
C6-H13: 1.087
C6-H14: 1.083

angle: value (degrees)
C1-O2-C3: 113.1
O2-C3-S4: 114.7
C3-S4-S5: 101.5
S4-S5-C6: 102.9
S5-C6-Cl7: 114.4

## COCSSCN(C)C

bond: length (Å)
C1-O2: 1.414
O2-C3: 1.396
C3-S4: 1.820
S4-S5: 2.038
S5-C6: 1.865
C6-N7: 1.425
N7-C8: 1.451
N7-C9: 1.451
C1-H10: 1.093
C1-H11: 1.086
C1-H12: 1.093
C3-H13: 1.096
C3-H14: 1.086
C6-H15: 1.087
C6-H16: 1.090
C8-H17: 1.088
C8-H18: 1.098
C8-H19: 1.089
C9-H20: 1.089
C9-H21: 1.089
C9-H22: 1.098

angle: value (degrees)
C1-O2-C3: 113.0
O2-C3-S4: 114.9
C3-S4-S5: 101.2
S4-S5-C6: 103.4
S5-C6-N7: 117.3
C6-N7-C8: 113.1
C6-N7-C9: 113.5
C8-N7-C9: 111.5

## COCSSC[N+](=O)[O-]

bond: length (Å)
C1-O2: 1.418
O2-C3: 1.385
C3-S4: 1.830
S4-S5: 2.033
S5-C6: 1.791
C6-N7: 1.503
N7=O8: 1.215
N7-O9: 1.222
C1-H10: 1.093
C1-H11: 1.084
C1-H12: 1.091
C3-H13: 1.086
C3-H14: 1.096
C6-H15: 1.088
C6-H16: 1.084

angle: value (degrees)
C1-O2-C3: 113.4
O2-C3-S4: 114.7
C3-S4-S5: 101.4
S4-S5-C6: 103.3
S5-C6-N7: 114.1
C6-N7-O8: 117.5
C6-N7-O9: 116.4
O8-N7-O9: 126.1

## COCSSC[SiH3]

bond: length (Å)
C1-O2: 1.415
O2-C3: 1.395
C3-S4: 1.821
S4-S5: 2.036
S5-C6: 1.808
C6-Si7: 1.880
C1-H8: 1.093
C1-H9: 1.092
C1-H10: 1.085
C3-H11: 1.097
C3-H12: 1.086
C6-H13: 1.090
C6-H14: 1.090
Si7-H15: 1.474
Si7-H16: 1.474
Si7-H17: 1.475

angle: value (degrees)
C1-O2-C3: 113.0
O2-C3-S4: 114.9
C3-S4-S5: 101.4
S4-S5-C6: 103.7
S5-C6-Si7: 110.0

## COCSSCc1ccncc1

bond: length (Å)
C1-O2: 1.416
O2-C3: 1.397
C3-S4: 1.821
S4-S5: 2.032
S5-C6: 1.824
C6-C7: 1.497
C7:C8: 1.389
C8:C9: 1.391
C9:N10: 1.333
N10:C11: 1.338
C11:C12: 1.387
C12:C7: 1.393
C1-H13: 1.093
C1-H14: 1.086
C1-H15: 1.092
C3-H16: 1.086
C3-H17: 1.096
C6-H18: 1.087
C6-H19: 1.092
C8-H20: 1.082
C9-H21: 1.083
C11-H22: 1.082
C12-H23: 1.081

angle: value (degrees)
C1-O2-C3: 112.4
O2-C3-S4: 114.5
C3-S4-S5: 101.9
S4-S5-C6: 103.9
S5-C6-C7: 114.0
C6-C7-C8: 120.7
C6-C7-C12: 121.9
C8-C7-C12: 117.4
C7-C8-C9: 119.2
C8-C9-N10: 123.8
C9-N10-C11: 116.6
N10-C11-C12: 123.9
C11-C12-C7: 119.0